Calculated positions (Å) and forces (eV/Å, ±0.009), distorted molecules. Atoms in the order of the SMILES, hydrogens last

Nc1ccc(/C=C\C=N/CO)cc1

Energy above the relaxed shape: 2.530 eV

atom x y z Fx Fy Fz
N1 0.989 3.896 2.395 2.737 -7.112 6.406
C2 0.775 2.553 1.963 -0.899 1.795 -0.709
C3 1.307 1.387 2.687 -2.347 4.626 -3.268
C4 0.945 0.227 2.221 -1.096 -4.685 -1.578
C5 0.057 0.007 1.034 2.612 -1.965 2.519
C6 -0.153 -1.405 0.624 -0.773 -0.414 1.079
C7 -0.423 -1.846 -0.621 1.449 1.894 0.599
C8 -0.102 -1.000 -1.758 -3.776 -4.236 -2.253
N9 -0.510 -1.254 -2.964 -0.923 -0.965 -0.629
C10 -1.429 -2.510 -3.207 3.956 2.070 5.898
O11 -0.632 -3.627 -3.171 0.638 -0.581 -1.338
C12 -0.420 1.086 0.407 2.363 3.520 3.166
C13 -0.076 2.445 0.874 -0.430 -3.814 -0.479
H14 1.897 3.893 2.897 -1.083 0.619 -0.372
H15 0.929 4.591 1.833 -0.664 5.100 -4.961
H16 1.867 1.593 3.494 1.992 0.218 2.723
H17 1.364 -0.660 2.755 -0.629 0.522 -0.694
H18 -0.198 -2.181 1.425 0.073 0.898 -0.428
H19 -0.631 -2.856 -0.810 -0.262 -1.100 -0.126
H20 0.406 -0.151 -1.739 2.515 3.448 0.936
H21 -2.108 -2.539 -2.386 -0.601 -0.343 0.725
H22 -1.944 -2.320 -4.007 -2.417 0.745 -4.983
H23 -0.018 -3.477 -3.914 -0.166 -0.517 0.617
H24 -1.088 1.001 -0.317 -2.737 -0.358 -3.259
H25 -0.616 3.205 0.333 0.469 0.634 0.408

CO/C(Cc1ccccc1)=N/CP(C)C

Energy above the relaxed shape: 0.332 eV

atom x y z Fx Fy Fz
C1 0.123 2.741 -2.112 0.399 -0.706 0.737
O2 0.825 1.446 -2.050 -1.918 2.983 -5.788
C3 1.137 0.975 -0.940 1.057 -1.604 3.968
C4 1.786 -0.377 -1.111 0.143 -0.254 0.215
C5 0.802 -1.501 -0.883 0.030 0.021 -0.006
C6 1.024 -2.454 0.108 -0.039 -0.017 -0.013
C7 0.101 -3.471 0.334 0.023 -0.001 0.017
C8 -1.056 -3.543 -0.432 -0.027 -0.031 0.005
C9 -1.281 -2.600 -1.430 0.014 0.019 -0.006
C10 -0.358 -1.586 -1.655 0.012 -0.028 0.032
N11 0.882 1.617 0.121 0.013 0.077 0.916
C12 1.186 1.038 1.410 -0.056 0.042 -0.079
P13 -0.290 0.872 2.527 0.018 0.000 0.011
C14 -1.489 0.073 1.392 0.014 -0.007 0.025
C15 -0.916 2.597 2.445 -0.002 -0.011 -0.008
H16 -0.803 2.662 -1.544 0.074 -0.006 -0.031
H17 -0.082 2.988 -3.149 0.229 -0.421 -0.058
H18 0.749 3.500 -1.650 -0.023 -0.052 -0.013
H19 2.622 -0.472 -0.422 0.021 -0.043 0.018
H20 2.181 -0.423 -2.125 -0.008 0.007 0.019
H21 1.920 -2.398 0.713 0.013 0.007 0.007
H22 0.286 -4.201 1.110 -0.007 0.014 -0.013
H23 -1.777 -4.330 -0.255 0.016 0.018 -0.004
H24 -2.177 -2.652 -2.031 -0.012 -0.001 -0.007
H25 -0.536 -0.849 -2.426 -0.011 -0.004 -0.010
H26 1.870 1.704 1.939 0.038 -0.002 0.055
H27 1.659 0.053 1.362 0.006 -0.011 0.022
H28 -1.208 -0.965 1.216 -0.004 0.001 -0.004
H29 -1.552 0.594 0.437 0.005 0.012 -0.019
H30 -2.469 0.084 1.868 -0.018 -0.006 0.005
H31 -0.230 3.260 2.971 0.004 0.004 0.004
H32 -1.882 2.647 2.946 -0.011 0.002 0.005
H33 -1.019 2.934 1.414 0.008 -0.002 0.003